Conformers (calculated, isolated molecules, atoms numbered as in the SMILES, hydrogens last, ±0.4 kJ/mol)

**CN(C)CC(=O)Cc1ccncc1**

conformer,shape,relative energy (kJ/mol)
1,C1-N2-C4-C5 -71°; N2-C4-C5-O6 140°; C4-C5-C7-C8 -63°; C5-C7-C8-C9 -78°,0.0
2,C1-N2-C4-C5 74°; N2-C4-C5-O6 -135°; C4-C5-C7-C8 -100°; C5-C7-C8-C9 116°,1.7

**COC(=O)CC(=O)CC(F)F**

conformer,shape,relative energy (kJ/mol)
1,C1-O2-C3-O4 0°; O2-C3-C5-C6 179°; C3-C5-C6-O7 -121°; C5-C6-C8-C9 149°; C6-C8-C9-F10 -68°,0.0
2,C1-O2-C3-O4 -1°; O2-C3-C5-C6 -175°; C3-C5-C6-O7 119°; C5-C6-C8-C9 -123°; C6-C8-C9-F10 -176°,0.1
3,C1-O2-C3-O4 0°; O2-C3-C5-C6 170°; C3-C5-C6-O7 125°; C5-C6-C8-C9 -49°; C6-C8-C9-F10 -50°,1.3
4,C1-O2-C3-O4 0°; O2-C3-C5-C6 -123°; C3-C5-C6-O7 119°; C5-C6-C8-C9 -41°; C6-C8-C9-F10 -54°,2.5

**COC(=O)CC(=O)CC(N)=O**

conformer,shape,relative energy (kJ/mol)
1,C1-O2-C3-O4 1°; O2-C3-C5-C6 -176°; C3-C5-C6-O7 -118°; C5-C6-C8-C9 136°; C6-C8-C9-N10 46°; hydrogen bond N10-H···O7 2.04 Å,0.0
2,C1-O2-C3-O4 -1°; O2-C3-C5-C6 175°; C3-C5-C6-O7 -133°; C5-C6-C8-C9 28°; C6-C8-C9-N10 -149°,1.5
3,C1-O2-C3-O4 0°; O2-C3-C5-C6 -168°; C3-C5-C6-O7 109°; C5-C6-C8-C9 -73°; C6-C8-C9-N10 -112°,1.6
4,C1-O2-C3-O4 -1°; O2-C3-C5-C6 -179°; C3-C5-C6-O7 -106°; C5-C6-C8-C9 -27°; C6-C8-C9-N10 -119°,1.9

**COC(=O)CC(=O)C[C@H]1CO1**

conformer,shape,relative energy (kJ/mol)
1,C1-O2-C3-O4 -1°; O2-C3-C5-C6 -166°; C3-C5-C6-O7 -128°; C5-C6-C8-C9 51°; C6-C8-C9-C10 -140°,0.0
2,C1-O2-C3-O4 0°; O2-C3-C5-C6 169°; C3-C5-C6-O7 -110°; C5-C6-C8-C9 79°; C6-C8-C9-C10 -142°,0.9
3,C1-O2-C3-O4 0°; O2-C3-C5-C6 -172°; C3-C5-C6-O7 115°; C5-C6-C8-C9 -91°; C6-C8-C9-C10 -35°,2.0
4,C1-O2-C3-O4 0°; O2-C3-C5-C6 -165°; C3-C5-C6-O7 115°; C5-C6-C8-C9 -22°; C6-C8-C9-C10 -130°,2.2
5,C1-O2-C3-O4 0°; O2-C3-C5-C6 176°; C3-C5-C6-O7 -108°; C5-C6-C8-C9 -158°; C6-C8-C9-C10 92°,3.3

**COC(=O)CC(=O)CC=O**

conformer,shape,relative energy (kJ/mol)
1,C1-O2-C3-O4 -1°; O2-C3-C5-C6 157°; C3-C5-C6-O7 -138°; C5-C6-C8-C9 44°; C6-C8-C9-O10 14°,0.0
2,C1-O2-C3-O4 -1°; O2-C3-C5-C6 -177°; C3-C5-C6-O7 -142°; C5-C6-C8-C9 43°; C6-C8-C9-O10 1°,0.0
3,C1-O2-C3-O4 0°; O2-C3-C5-C6 -179°; C3-C5-C6-O7 140°; C5-C6-C8-C9 -46°; C6-C8-C9-O10 2°,0.1
4,C1-O2-C3-O4 -1°; O2-C3-C5-C6 -179°; C3-C5-C6-O7 117°; C5-C6-C8-C9 -149°; C6-C8-C9-O10 136°,5.2

**COC(=O)CC(=O)CC=[N+]=[N-]**

conformer,shape,relative energy (kJ/mol)
1,C1-O2-C3-O4 1°; O2-C3-C5-C6 -151°; C3-C5-C6-O7 -139°; C5-C6-C8-C9 37°; C6-C8-C9-N10 -110°,0.0
2,C1-O2-C3-O4 2°; O2-C3-C5-C6 -34°; C3-C5-C6-O7 132°; C5-C6-C8-C9 -21°; C6-C8-C9-N10 108°,4.5
3,C1-O2-C3-O4 0°; O2-C3-C5-C6 -166°; C3-C5-C6-O7 122°; C5-C6-C8-C9 -27°; C6-C8-C9-N10 -87°,5.7
4,C1-O2-C3-O4 0°; O2-C3-C5-C6 161°; C3-C5-C6-O7 -104°; C5-C6-C8-C9 -173°; C6-C8-C9-N10 -82°,7.9
5,C1-O2-C3-O4 -1°; O2-C3-C5-C6 158°; C3-C5-C6-O7 -105°; C5-C6-C8-C9 -174°; C6-C8-C9-N10 125°,8.1